Calculated proton affinities (isolated molecules, 298.15 K, machine-learned potential, ±0.5 kcal/mol)

OCc1cccc(Cl)n1:

ion formed	atom	proton affinity (kcal/mol)
OCc1cccc(Cl)[nH+]1	N	221.5

COC(=O)CN=C(CC(F)F)OC:

ion formed	atom	proton affinity (kcal/mol)
COC(=O)C[NH+]=C(CC(F)F)OC	N	225.3
COC(=[OH+])CN=C(CC(F)F)OC	O	211.6

N=CC=CC(N)=O:

ion formed	atom	proton affinity (kcal/mol)
NC(=O)C=CC=[NH2+]	N	227.2
N=CC=CC(N)=[OH+]	O	215.5

O=C(Nc1ccccc1)Nc1cnccn1:

ion formed	atom	proton affinity (kcal/mol)
O=C(Nc1ccccc1)Nc1cncc[nH+]1	N	224.1
[OH+]=C(Nc1ccccc1)Nc1cnccn1	O	222.0
O=C(Nc1ccccc1)Nc1c[nH+]ccn1	N	219.4

C=CCOC(C=C)c1ccc([N+](=O)[O-])cc1:

ion formed	atom	proton affinity (kcal/mol)
C=CC[OH+]C(C=C)c1ccc([N+](=O)[O-])cc1	O	196.7

CC(C)(C)C1COC(S)C1:

ion formed	atom	proton affinity (kcal/mol)
CC(C)(C)C1C[OH+]C(S)C1	O	199.2

N#Cc1ccc(C2NC2CF)cc1:

ion formed	atom	proton affinity (kcal/mol)
N#Cc1ccc(C2[NH2+]C2CF)cc1	N	213.4
[NH+]#Cc1ccc(C2NC2CF)cc1	N	198.0

FCOc1cccc(F)c1:

ion formed	atom	proton affinity (kcal/mol)
FC[OH+]c1cccc(F)c1	O	174.9

C#Cc1cnccc1C=O:

ion formed	atom	proton affinity (kcal/mol)
C#Cc1c[nH+]ccc1C=O	N	215.2
C#Cc1cnccc1C=[OH+]	O	194.6